## Computed conformers (gas phase, atoms numbered as in the SMILES, hydrogens last, from a machine-learned potential, ±0.4 kJ/mol)

### C=CN1C[C@H](NC(C)=O)CC1=O

conformer	shape	ΔE (kJ/mol)
1	C1-C2-N3-C4 0°; C4-C5-N6-C7 72°; C5-N6-C7-C8 -178°	0.0
2	C1-C2-N3-C4 0°; C4-C5-N6-C7 67°; C5-N6-C7-C8 177°	3.6
3	C1-C2-N3-C4 1°; C4-C5-N6-C7 167°; C5-N6-C7-C8 174°	3.9
4	C1-C2-N3-C4 0°; C4-C5-N6-C7 -63°; C5-N6-C7-C8 -177°	6.8
5	C1-C2-N3-C4 0°; C4-C5-N6-C7 159°; C5-N6-C7-C8 174°	7.2

### FC(F)c1cccnc1S

conformer	shape	ΔE (kJ/mol)
1	F1-C2-C4-C5 -106°; N8-C9-S10-H15 -12°	0.0
2	F1-C2-C4-C5 -109°; N8-C9-S10-H15 157°	4.2
3	F1-C2-C4-C5 120°; N8-C9-S10-H15 0°	6.3

### CC(=O)Nc1c[nH]c(N(C)C)n1

conformer	shape	ΔE (kJ/mol)
1	C1-C2-N4-C5 179°; C2-N4-C5-C6 0°; N7-C8-N9-C10 -26°	0.0
2	C1-C2-N4-C5 1°; C2-N4-C5-C6 -5°; N7-C8-N9-C10 -164°	15.8
3	C1-C2-N4-C5 1°; C2-N4-C5-C6 173°; N7-C8-N9-C10 -24°	21.6

### C#C[C@H]1CC[C@H]1CCO

conformer	shape	ΔE (kJ/mol)
1	C5-C6-C7-C8 180°; C6-C7-C8-O9 -55°; C7-C8-O9-H21 -47°	0.0
2	C5-C6-C7-C8 174°; C6-C7-C8-O9 62°; C7-C8-O9-H21 -178°	2.7
3	C5-C6-C7-C8 -66°; C6-C7-C8-O9 -61°; C7-C8-O9-H21 -178°	4.6
4	C5-C6-C7-C8 -67°; C6-C7-C8-O9 -61°; C7-C8-O9-H21 -64°	5.4
5	C5-C6-C7-C8 174°; C6-C7-C8-O9 65°; C7-C8-O9-H21 -71°	6.2

### CC(C)CSSCS(C)(=O)=O

conformer	shape	ΔE (kJ/mol)
1	C1-C2-C4-S5 -172°; C2-C4-S5-S6 55°; C4-S5-S6-C7 84°; S5-S6-C7-S8 -98°; S6-C7-S8-C9 -61°	0.0
2	C1-C2-C4-S5 65°; C2-C4-S5-S6 56°; C4-S5-S6-C7 88°; S5-S6-C7-S8 -99°; S6-C7-S8-C9 -178°	4.7
3	C1-C2-C4-S5 170°; C2-C4-S5-S6 173°; C4-S5-S6-C7 -97°; S5-S6-C7-S8 87°; S6-C7-S8-C9 57°	4.8
4	C1-C2-C4-S5 62°; C2-C4-S5-S6 69°; C4-S5-S6-C7 -93°; S5-S6-C7-S8 -95°; S6-C7-S8-C9 58°	6.0
5	C1-C2-C4-S5 170°; C2-C4-S5-S6 -69°; C4-S5-S6-C7 -87°; S5-S6-C7-S8 -96°; S6-C7-S8-C9 57°	6.6

### CN(CC(N)=O)c1cccc(NO)c1COc1ccncn1

conformer	shape	ΔE (kJ/mol)
1	C1-N2-C3-C4 -78°; N2-C3-C4-N5 -33°; C3-C4-N5-H28 -3°; C1-N2-C7-C8 -99°; C10-C11-N12-O13 38°; hydrogen bond N5-H···N22 2.24 Å	0.0
2	C1-N2-C3-C4 -78°; N2-C3-C4-N5 -33°; C3-C4-N5-H28 -4°; C1-N2-C7-C8 -99°; C10-C11-N12-O13 38°; hydrogen bond N5-H···N22 2.23 Å	0.0
3	C1-N2-C3-C4 -77°; N2-C3-C4-N5 -24°; C3-C4-N5-H28 -176°; C1-N2-C7-C8 -96°; C10-C11-N12-O13 -15°	3.6
4	C1-N2-C3-C4 80°; N2-C3-C4-N5 104°; C3-C4-N5-H28 -14°; C1-N2-C7-C8 -18°; C10-C11-N12-O13 -16°	4.6
5	C1-N2-C3-C4 -76°; N2-C3-C4-N5 -32°; C3-C4-N5-H28 -175°; C1-N2-C7-C8 -99°; C10-C11-N12-O13 -90°; hydrogen bond N5-H···N22 2.22 Å	5.0